Computed reaction energies (gas phase, 298.15 K, machine-learned potential, ±0.03 eV):

reaction: heat of reaction (eV)
COCCSSCC(N)=O + chlorine (ClCl) -> COC(Cl)CSSCC(N)=O + hydrogen chloride (Cl): -1.527
COCCSSCC(N)=O + methane (C) -> acetamide (CC(N)=O) + COCCSSC: 0.151
C#COC1OCCC1F + chlorine (ClCl) -> C#COC1(Cl)OCCC1F + hydrogen chloride (Cl): -1.194
C#COC1OCCC1F + chlorine (ClCl) -> C#COC1OCC(Cl)C1F + hydrogen chloride (Cl): -1.097
CC(C)C1CCC(C(=O)O)C(C2CC2)C1 + chlorine (ClCl) -> CC(C)C1CC(Cl)C(C(=O)O)C(C2CC2)C1 + hydrogen chloride (Cl): -1.271
CC(C)C1CCC(C(=O)O)C(C2CC2)C1 + hydrogen ([H][H]) -> CC(C)C1CCC(C(=O)O)C(C(C)C)C1: -1.529
CC(=O)NN1CCOC(N)C1 + chlorine (ClCl) -> CC(=O)NN1CCOC(N)C1Cl + hydrogen chloride (Cl): -1.463
CC(=O)NN1CCOC(N)C1 + methane (C) -> ethane (CC) + NC1CN(NC=O)CCO1: 0.379
Fc1ccc[nH]1 + chlorine (ClCl) -> Fc1cc(Cl)c[nH]1 + hydrogen chloride (Cl): -1.158
Fc1ccc[nH]1 + nitric acid (O[N+](=O)[O-]) -> O=[N+]([O-])c1cc[nH]c1F + water (O): -1.172
CC(=O)Nc1ccc(CO)nn1 + nitric acid (O[N+](=O)[O-]) -> CC(=O)Nc1cc([N+](=O)[O-])c(CO)nn1 + water (O): -1.016
CC(=O)Nc1ccc(CO)nn1 + chlorine (ClCl) -> CC(=O)Nc1ccc(C(O)Cl)nn1 + hydrogen chloride (Cl): -1.434